A distorted molecule, computed positions (Å), displacements from the relaxed shape (Å), forces (meV/Å, ±9) and work on the way back, half of force times distance (meV). Atoms in the order of the SMILES, hydrogens last

## C=CC[C@@H]1O[C@@H]1NC(C)=O

C1: at (1.565, -1.511, 1.425); moved by (0.000, 0.000, 0.000); force (-34, 20, -39); work (0)
C2: at (1.762, -1.049, 0.189); moved by (0.000, 0.000, 0.000); force (-21, -10, 35); work (0)
C3: at (1.131, -1.633, -1.038); moved by (0.000, 0.000, 0.000); force (25, 17, -21); work (0)
C4: at (0.419, -0.647, -1.939); moved by (0.000, 0.000, 0.000); force (30, -17, 9); work (0)
O5: at (0.887, 0.714, -1.945); moved by (0.000, 0.000, 0.000); force (-96, -48, 133); work (0)
C6: at (-0.443, 0.437, -1.482); moved by (0.000, 0.000, 0.000); force (39, -29, -407); work (0)
N7: at (-0.728, 0.661, -0.120); moved by (0.000, 0.000, 0.000); force (-1102, 1177, -120); work (0)
C8: at (-1.659, 1.588, 0.269); moved by (0.000, 0.000, 0.000); force (-3426, 2923, -4605); work (0)
C9: at (-1.767, 1.790, 1.759); moved by (0.000, 0.000, 0.000); force (-326, 311, -573); work (0)
O10: at (-2.491, 2.320, -0.679); moved by (-0.139, 0.123, -0.158); force (4877, -4314, 5403); work (1031)
H11: at (2.073, -1.076, 2.272); moved by (0.000, 0.000, 0.000); force (12, 3, 18); work (0)
H12: at (0.899, -2.343, 1.616); moved by (0.000, 0.000, 0.000); force (7, 0, -4); work (0)
H13: at (2.429, -0.211, 0.028); moved by (0.000, 0.000, 0.000); force (18, 3, -3); work (0)
H14: at (0.434, -2.428, -0.767); moved by (0.000, 0.000, 0.000); force (-5, -12, 3); work (0)
H15: at (1.920, -2.096, -1.637); moved by (0.000, 0.000, 0.000); force (-5, -1, 4); work (0)
H16: at (0.218, -1.037, -2.933); moved by (0.000, 0.000, 0.000); force (-17, 14, 25); work (0)
H17: at (-1.228, 0.820, -2.117); moved by (0.000, 0.000, 0.000); force (-36, 40, 68); work (0)
H18: at (-0.138, 0.236, 0.573); moved by (0.000, 0.000, 0.000); force (39, -22, 153); work (0)
H19: at (-1.192, 1.065, 2.330); moved by (0.000, 0.000, 0.000); force (44, -74, -93); work (0)
H20: at (-2.815, 1.733, 2.043); moved by (0.000, 0.000, 0.000); force (-3, 20, 16); work (0)
H21: at (-1.412, 2.792, 1.995); moved by (0.000, 0.000, 0.000); force (-23, -2, -4); work (0)

Sum of the work: 1031 meV. Energy above the relaxed shape: 1356 meV